## Reaction enthalpies from bond strengths (computed, gas phase, 298.15 K, bond dissociation enthalpies in kJ/mol, from a machine-learned potential, ±1.9 kJ/mol)

C=CN(CCl)C(=O)O + chloromethane (CCl) -> propene (C=CC) + O=C(O)N(Cl)CCl: ΔH 121.8 kJ/mol
  broken: C-N in C=CN(CCl)C(=O)O 456.9, C-Cl in chloromethane (CCl) 349.7
  formed: C-C in propene (C=CC) 423.0, N-Cl in O=C(O)N(Cl)CCl 261.8

C=CN(N)C(=O)O + hydrogen sulfide (S) -> NS + C=CNC(=O)O: ΔH -45.9 kJ/mol
  broken: N-N in C=CN(N)C(=O)O 255.6, S-H in hydrogen sulfide (S) 380.5
  formed: N-S in NS 278.6, N-H in C=CNC(=O)O 403.4

C=CNC(=O)O + hydrogen sulfide (S) -> C=CS + NC(=O)O: ΔH 11.1 kJ/mol
  broken: C-N in C=CNC(=O)O 467.0, S-H in hydrogen sulfide (S) 380.5
  formed: C-S in C=CS 360.7, N-H in NC(=O)O 475.7